Conformers, calculated (isolated molecules, atoms numbered as in the SMILES, hydrogens last, ±0.1 kcal/mol):

**N#Cc1cc(Oc2ccccc2)[nH]n1**

conformer: shape | energy above the lowest (kcal/mol)
1: C4-C5-O6-C7 14°; C5-O6-C7-C8 62° | 0.00
2: C4-C5-O6-C7 0°; C5-O6-C7-C8 92° | 0.08
3: C4-C5-O6-C7 -180°; C5-O6-C7-C8 91° | 1.44

**N#Cc1ccc(-c2cc(C(N)=O)n[nH]2)cc1**

1: C5-C6-C7-C8 29°; C8-C9-C10-N11 180°; C9-C10-N11-H20 179° | 0.00
2: C5-C6-C7-C8 152°; C8-C9-C10-N11 -20°; C9-C10-N11-H20 -172° | 6.25

**N#Cc1ccc(-c2cc(C=O)n[nH]2)cc1**

1: C5-C6-C7-C8 -150°; C8-C9-C10-O11 0° | 0.00
2: C5-C6-C7-C8 150°; C8-C9-C10-O11 -180° | 3.83

**N#Cc1ccc(-c2cc(OC(F)(F)F)n[nH]2)cc1**

1: C5-C6-C7-C8 -30°; C8-C9-O10-C11 -1°; C9-O10-C11-F12 60° | 0.00
2: C5-C6-C7-C8 28°; C8-C9-O10-C11 -179°; C9-O10-C11-F12 180° | 0.10

**NC(=O)c1cc(-c2ccc([N+](=O)[O-])cc2)n[nH]1**

1: H18-N1-C2-O3 -180°; N1-C2-C4-C5 0°; C5-C6-C7-C8 -180°; C9-C10-N11-O12 -180° | 0.00
2: H18-N1-C2-O3 -9°; N1-C2-C4-C5 -159°; C5-C6-C7-C8 -4°; C9-C10-N11-O12 180° | 4.05

**NC(=O)c1cc(-c2ccco2)n[nH]1**

1: H14-N1-C2-O3 179°; N1-C2-C4-C5 0°; C5-C6-C7-C8 -179° | 0.00
2: H14-N1-C2-O3 178°; N1-C2-C4-C5 1°; C5-C6-C7-C8 1° | 1.89
3: H14-N1-C2-O3 -10°; N1-C2-C4-C5 -159°; C5-C6-C7-C8 179° | 4.44
4: H14-N1-C2-O3 150°; N1-C2-C4-C5 159°; C5-C6-C7-C8 2° | 5.74